Computed geometry (isolated molecules, Å, at the energy minimum)

48
C20H25N3
C 1.6653 0.2231 0.8958
H -1.7935 2.8380 -3.9212
H -1.1569 -1.9598 1.9596
C -1.8612 1.1130 -2.7160
H -0.0424 0.3012 -0.3039
C -2.5008 2.3643 -0.9898
H 0.4045 -1.4392 3.6602
C 0.8064 -1.3490 2.6490
H -3.2461 1.8195 2.2496
H -0.4417 -4.1735 1.0761
C -1.9449 -1.4203 -0.8806
N -1.9717 2.4196 -3.0259
C 0.3691 -3.5287 1.4063
C 1.5399 -0.4583 -1.5310
H 2.0868 -1.4007 -1.6024
N -2.3517 3.2174 -2.0181
C 2.5102 0.7194 -1.6983
H -2.6970 -1.8503 -1.5447
H 0.9716 2.1718 -1.3446
H 1.7858 -1.8363 2.6623
H 0.9268 -4.0147 2.2054
H 2.8825 2.0020 0.9916
C 0.7873 -0.3961 -0.1926
H 1.1577 2.3142 0.9911
H 2.6740 0.9247 -2.7569
C 0.2046 -1.7599 0.1795
C 1.9773 1.9496 -0.9756
C -0.1124 -2.0870 1.6781
H 0.0407 0.6277 2.2332
C 1.9370 1.6957 0.5381
H -2.7161 -0.4900 1.5995
C -2.2094 1.0238 -1.3716
C -2.8807 2.6679 0.3407
H 1.1866 -3.5760 -0.7068
N -0.9345 -2.1621 -0.6579
H 3.4854 0.4609 -1.2777
H 0.8120 -0.4598 -2.3458
C 1.0052 0.1087 2.2642
H -3.1048 3.6842 0.6297
H 1.6178 0.6182 3.0122
H -1.5557 0.3785 -3.4396
C -2.6451 0.2860 0.8506
H 2.6192 -0.3178 0.9328
H 2.5884 2.8262 -1.1921
C 1.1631 -2.9797 0.2019
C -2.2608 -0.0366 -0.4248
C -2.9524 1.6284 1.2267
H 2.1750 -2.6882 0.4836

Structure: C(=N/[C@]12CC[C@H]1CC[C@@H]1CCCC[C@H]12)/c1cccc2n[nH]cc12

48
C20H25N3
H 0.4861 -0.5324 -0.7265
H -1.9427 0.3406 -2.3411
C 1.8373 1.4878 0.1789
C -1.2765 2.0075 0.4645
H 5.2269 0.2918 4.3149
C 2.9829 0.7673 2.1401
H -0.7667 -2.2216 0.3054
H 0.3121 -2.9141 -1.6837
H -1.4200 2.4830 -0.5062
C -2.7308 -1.8618 -0.4153
H -1.2470 -3.7196 -1.6548
H 2.8186 -0.3564 4.1042
H -0.5096 2.5356 1.0255
H -2.4948 1.5795 2.2323
C 4.1738 1.3986 1.6756
H -3.4477 2.4434 0.9964
C -1.1286 0.4545 0.3340
H -0.3788 1.1289 -2.3069
H 5.0980 2.5615 0.0911
C -0.5982 -0.4113 -0.8146
C 3.3507 0.2141 3.3653
H 0.9657 1.5630 -0.4486
C -1.0568 -2.1584 -3.1418
H -4.3151 -0.9528 0.7600
H -3.0110 0.6742 -0.6217
H -2.1355 -2.0528 -3.2861
N 5.1935 1.2491 2.5393
N -0.6043 -0.0632 1.5985
H -3.2359 -1.5679 -1.3405
H 3.0004 2.6313 -1.2278
C 0.6064 0.1149 1.9632
C -2.6679 0.4122 0.3837
C -0.7662 -2.7446 -1.7633
H -2.8413 -1.2857 1.6804
H -0.6026 -0.3739 -4.2790
C -3.2245 -0.9467 0.7174
N 4.6489 0.5348 3.5305
C 4.1940 2.0847 0.4401
C 3.0294 2.1156 -0.2780
H 0.6910 -0.9115 -3.2191
C -1.2038 -1.8290 -0.6164
C -2.6385 1.7363 1.1651
C 1.7745 0.8058 1.3761
C -0.3946 -0.7941 -3.2938
H 0.8442 -0.3389 2.9257
C -0.8739 0.1594 -2.2039
H -3.0181 -2.8982 -0.2229
H -0.7031 -2.8408 -3.9160

Structure: C(=N/[C@]12CC[C@@H]1CC[C@H]1CCCC[C@H]12)/c1cccc2n[nH]cc12

20
C6H8N6
C -0.7156 1.1419 -1.5472
H -2.7334 0.4045 -1.3956
H 0.2978 3.4670 -3.1843
H 1.3168 -1.7438 -0.1639
N 0.6166 0.8794 -1.5973
C 0.5213 -1.8554 0.5716
C 0.8836 -1.6933 2.0789
N -1.0313 2.2453 -2.2180
H 1.9234 -1.4663 2.3138
H -0.0337 -2.7708 0.3832
N 0.3216 0.5228 1.1732
H 0.5575 -2.5436 2.6728
H -0.6861 -0.1940 2.9783
C -0.3939 -0.6385 0.6970
H 1.3082 0.4974 0.9325
N -1.6390 -0.5273 0.0237
C -0.0685 -0.5022 2.1488
C -1.7558 0.3003 -0.9351
N 0.1557 2.6341 -2.6387
N 1.1547 1.8424 -2.2938

Structure: C(=N/[C@]12CC[C@H]1N2)/c1nn[nH]n1

20
C6H8N6
C 0.1454 -2.1714 -0.6075
N 0.1502 2.4600 2.1430
N 2.0975 2.8573 1.1291
N 1.9796 3.7342 2.0894
H -1.0734 -3.2467 -2.1130
C -0.3968 -0.7730 -0.6531
C 0.9797 2.0890 1.1714
H -1.6894 -3.3703 -0.4523
C 0.7718 0.9909 0.2316
H 0.8177 -2.6239 0.1054
H -2.0393 -0.8737 -2.1449
H 1.5743 0.8132 -0.4826
N 0.8200 3.4684 2.6636
C -1.7340 -1.2824 -1.1820
H 0.4775 4.0010 3.4452
H 0.4019 -1.3158 -2.4793
H -2.5316 -1.1455 -0.4570
N -0.2891 0.2897 0.2692
N 0.7003 -1.1690 -1.5198
C -1.1624 -2.7319 -1.1564

Structure: C(=N\[C@]12CC[C@H]1N2)/c1nn[nH]n1